**Calculated isomers (isolated molecules, 298.15 K, ±1.3 kJ/mol)**

C16H23N3O3S

isomer: enthalpy above the lowest of these (kJ/mol)
CC[C@@H]1[C@@H](S)[C@@](N)(/N=C/c2coc(C)c2)C[C@@]2(NC(C)=O)O[C@H]12: 161.1
CC[C@@H]1[C@@H](S)[C@](N)(/N=C\c2coc(C)c2)C[C@]2(NC(C)=O)O[C@H]12: 0.0

C15H22ClNO3S2

C[C@@]1(OC2(CC(=O)[C@@]3(S)SC[C@@H]3C=O)CCC2)C[C@@]1(Cl)CN: 9.3
C[C@@]1(OC2(CC(=O)[C@@]3(S)SC[C@H]3C=O)CCC2)C[C@@]1(Cl)CN: 8.8
C[C@@]1(OC2(CC(=O)[C@@]3(S)SC[C@H]3C=O)CCC2)C[C@]1(Cl)CN: 1.0
C[C@@]1(OC2(CC(=O)[C@@]3(S)SC[C@@H]3C=O)CCC2)C[C@]1(Cl)CN: 0.0

C7H8O3

O=CC/C=C\C(=O)CC=O: 3.8
O=CC/C=C/C(=O)CC=O: 0.0